Calculated vibrations (gas phase, harmonic)

Clc1ccc([C@H]2[C@@H]3CCC[C@@H]32)cc1, C12H13Cl

Harmonic vibrations (cm^-1): 46, 68, 99, 173, 213, 254, 271, 282, 366, 379, 416, 460, 521, 615, 632, 642, 697, 724, 809, 821, 837, 840, 869, 878, 908, 911, 962, 973, 978, 986, 1030, 1032, 1033, 1080, 1089, 1106, 1121, 1124, 1186, 1191, 1201, 1213, 1240, 1267, 1285, 1315, 1318, 1334, 1338, 1362, 1363, 1422, 1469, 1496, 1499, 1519, 1535, 1618, 1649, 3042, 3043, 3064, 3089, 3090, 3116, 3152, 3173, 3179, 3180, 3183, 3210, 3212
Zero-point energy: 137.0 kcal/mol
Entropy at 298.15 K (vibrations below 60 cm^-1 counted as 60): 434.2 J/(mol K)
Rotational constants (GHz): 2.779, 0.277, 0.270

FC(F)(F)[C@@H]1[C@@H]2CCC[C@@H]21, C7H9F3

Harmonic vibrations (cm^-1): 67, 163, 172, 244, 298, 304, 432, 463, 528, 569, 622, 701, 720, 770, 784, 829, 883, 894, 904, 992, 996, 1023, 1032, 1096, 1102, 1128, 1166, 1179, 1186, 1197, 1227, 1272, 1314, 1326, 1342, 1342, 1375, 1402, 1471, 1498, 1504, 1531, 3052, 3052, 3088, 3108, 3109, 3140, 3181, 3183, 3196
Zero-point energy: 96.0 kcal/mol
Entropy at 298.15 K (vibrations below 60 cm^-1 counted as 60): 374.9 J/(mol K)
Rotational constants (GHz): 2.304, 1.101, 1.097

FC(F)(F)[C@H]1[C@@H]2CCC[C@@H]21, C7H9F3

Harmonic vibrations (cm^-1): 60, 133, 156, 240, 286, 287, 376, 408, 549, 576, 615, 639, 691, 819, 847, 876, 876, 913, 916, 985, 1011, 1021, 1028, 1093, 1097, 1107, 1167, 1180, 1192, 1213, 1218, 1268, 1296, 1314, 1320, 1340, 1366, 1378, 1490, 1498, 1501, 1521, 3050, 3051, 3064, 3097, 3097, 3119, 3181, 3196, 3204
Zero-point energy: 95.7 kcal/mol
Entropy at 298.15 K (vibrations below 60 cm^-1 counted as 60): 381.9 J/(mol K)
Rotational constants (GHz): 2.787, 0.851, 0.799

F[C@@H]1[C@H]2CCC[C@@H]12, C6H9F

Harmonic vibrations (cm^-1): 216, 268, 275, 310, 431, 629, 631, 809, 844, 875, 892, 929, 929, 986, 1023, 1044, 1057, 1108, 1112, 1149, 1188, 1196, 1210, 1269, 1303, 1314, 1338, 1352, 1358, 1469, 1498, 1500, 1520, 3047, 3048, 3059, 3092, 3094, 3116, 3171, 3194, 3203
Zero-point energy: 87.3 kcal/mol
Entropy at 298.15 K (vibrations below 60 cm^-1 counted as 60): 321.4 J/(mol K)
Rotational constants (GHz): 5.443, 2.122, 1.815

F[C@H]1[C@H]2CCC[C@@H]12, C6H9F

Harmonic vibrations (cm^-1): 171, 196, 241, 474, 519, 672, 700, 768, 780, 823, 890, 900, 941, 992, 1040, 1053, 1054, 1102, 1120, 1129, 1200, 1224, 1230, 1269, 1325, 1336, 1342, 1369, 1369, 1457, 1497, 1497, 1521, 3048, 3049, 3080, 3093, 3095, 3136, 3177, 3180, 3195
Zero-point energy: 87.6 kcal/mol
Entropy at 298.15 K (vibrations below 60 cm^-1 counted as 60): 321.6 J/(mol K)
Rotational constants (GHz): 3.868, 2.683, 2.636

Fc1ccc([C@H]2[C@@H]3CCC[C@@H]32)cc1, C12H13F

Harmonic vibrations (cm^-1): 49, 76, 108, 201, 224, 264, 287, 330, 399, 424, 429, 530, 531, 626, 632, 645, 725, 772, 827, 827, 829, 853, 869, 879, 908, 911, 956, 972, 974, 988, 1030, 1032, 1034, 1080, 1090, 1105, 1116, 1179, 1186, 1191, 1213, 1239, 1265, 1268, 1286, 1318, 1322, 1332, 1338, 1362, 1363, 1428, 1474, 1496, 1499, 1519, 1556, 1641, 1662, 3041, 3042, 3063, 3088, 3089, 3116, 3151, 3171, 3179, 3182, 3184, 3214, 3214
Zero-point energy: 137.8 kcal/mol
Entropy at 298.15 K (vibrations below 60 cm^-1 counted as 60): 423.3 J/(mol K)
Rotational constants (GHz): 2.786, 0.357, 0.345